**Tautomeric equilibria, computed (gas phase, 298.15 K, ±1.7 kJ/mol)**

| tautomer A | tautomer B | ΔH (A to B) (kJ/mol) | ΔG (A to B) (kJ/mol) | B at equilibrium (%) |
| --- | --- | --- | --- | --- |
| C=C(O)NC1CNCO1 | CC(=O)NC1CNCO1 | -101.9 | -103.6 | >99 |
| CC(O)=NC1CNCO1 | CC(=O)NC1CNCO1 | -40.8 | -42.6 | >99 |